Tautomeric equilibria (calculated, isolated molecules, 298.15 K, from a machine-learned potential, ±0.016 eV):

tautomer A: tautomer B, ΔH (A to B) (eV), ΔG (A to B) (eV), B at equilibrium (%)
- C#CC1=CNC(=N)C1: C#Cc1c[nH]c(N)c1, -0.268, -0.278, >99
- C#CC1=CN=C(N)C1: C#Cc1c[nH]c(N)c1, -0.176, -0.207, >99